# Reaction enthalpies from bond strengths, calculated (isolated molecules, 298.15 K, bond dissociation enthalpies in kJ/mol, ±1.9 kJ/mol)

2-aminofuran, Nc1ccco1 + methane, C -> Cc1coc(N)c1 + hydrogen, [H][H]: ΔH 42 kJ/mol
  broken: C-H in 2-aminofuran, Nc1ccco1 500, C-H in methane, C 438
  formed: C-C in Cc1coc(N)c1 461, H-H in hydrogen, [H][H] 435

COC(N)C(=O)NCO + hydrogen, [H][H] -> COC(N)C=O + NCO: ΔH 57 kJ/mol
  broken: C-N in COC(N)C(=O)NCO 419, H-H in hydrogen, [H][H] 435
  formed: C-H in COC(N)C=O 373, N-H in NCO 424